# Bond lengths and angles, computed (gas phase, atoms numbered as in the SMILES, hydrogens last)

## C=Cc1ccc2c(C3CC3)c[nH]c2c1

bond,length (Å)
C1=C2,1.337
C2-C3,1.467
C3:C4,1.415
C4:C5,1.379
C5:C6,1.403
C6:C7,1.436
C7-C8,1.476
C8-C9,1.508
C9-C10,1.503
C7:C11,1.369
C11:N12,1.379
N12:C13,1.373
C13:C14,1.394
C14:C3,1.390
C13:C6,1.408
C10-C8,1.502

angle,value (degrees)
C1-C2-C3,127.0
C2-C3-C4,122.2
C2-C3-C14,118.2
C4-C3-C14,119.6
C3-C4-C5,121.8
C4-C5-C6,119.1
C5-C6-C7,133.7
C5-C6-C13,118.8
C7-C6-C13,107.5
C6-C7-C8,126.1
C6-C7-C11,106.2
C8-C7-C11,127.7
C7-C8-C9,119.5
C7-C8-C10,120.3

## CC(=O)[C@H]1C[C@@H](Br)CCC1=O

bond,length (Å)
C1-C2,1.502
C2=O3,1.209
C2-C4,1.525
C4-C5,1.535
C5-C6,1.516
C6-Br7,1.952
C6-C8,1.516
C8-C9,1.534
C9-C10,1.510
C10=O11,1.210
C10-C4,1.526

angle,value (degrees)
C1-C2-O3,122.7
C1-C2-C4,116.9
O3-C2-C4,120.5
C2-C4-C5,111.9
C2-C4-C10,111.7
C5-C4-C10,109.5
C4-C5-C6,110.3
C5-C6-Br7,109.5
C5-C6-C8,111.9
Br7-C6-C8,109.6
C6-C8-C9,110.0
C8-C9-C10,110.9
C9-C10-O11,122.7
C9-C10-C4,114.3

## CS[C@H]1[C@H](C(=O)C[C@@]2(P(C)C)COCO2)CC[C@H]1/C=N/O

bond,length (Å)
C1-S2,1.805
S2-C3,1.814
C3-C4,1.529
C4-C5,1.506
C5=O6,1.215
C5-C7,1.516
C7-C8,1.536
C8-P9,1.872
P9-C10,1.833
P9-C11,1.836
C8-C12,1.543
C12-O13,1.418
O13-C14,1.398
C14-O15,1.420
C4-C16,1.557
C16-C17,1.542
C17-C18,1.528
C18-C19,1.498
C19=N20,1.273
N20-O21,1.403
C18-C3,1.541
O15-C8,1.436

angle,value (degrees)
C1-S2-C3,100.5
S2-C3-C4,114.9
S2-C3-C18,114.5
C4-C3-C18,103.1
C3-C4-C5,114.2
C3-C4-C16,105.1
C5-C4-C16,111.5
C4-C5-O6,122.6
C4-C5-C7,116.3
O6-C5-C7,121.0
C5-C7-C8,111.9
C7-C8-P9,108.5
C7-C8-C12,112.8
C7-C8-O15,110.5

## Cc1c(C(F)(F)C(=O)O)[nH]c(/C=N/O)c1F

bond,length (Å)
C1-C2,1.493
C2:C3,1.383
C3-C4,1.488
C4-F5,1.358
C4-F6,1.345
C4-C7,1.538
C7=O8,1.196
C7-O9,1.337
C3:N10,1.363
N10:C11,1.367
C11-C12,1.439
C12=N13,1.280
N13-O14,1.396
C11:C15,1.379
C15-F16,1.334
C15:C2,1.409

angle,value (degrees)
C1-C2-C3,129.1
C1-C2-C15,126.8
C3-C2-C15,104.1
C2-C3-C4,129.5
C2-C3-N10,109.8
C4-C3-N10,120.5
C3-C4-F5,109.4
C3-C4-F6,111.1
C3-C4-C7,111.6
F5-C4-F6,108.0
F5-C4-C7,108.9
F6-C4-C7,107.7
C4-C7-O8,123.7
C4-C7-O9,110.6

## C[C@H](CCl)CCO[C@]1(O)CN1

bond,length (Å)
C1-C2,1.522
C2-C3,1.520
C3-Cl4,1.797
C2-C5,1.528
C5-C6,1.511
C6-O7,1.435
O7-C8,1.369
C8-O9,1.388
C8-C10,1.464
C10-N11,1.503
N11-C8,1.434

angle,value (degrees)
C1-C2-C3,111.9
C1-C2-C5,110.6
C3-C2-C5,113.1
C2-C3-Cl4,112.3
C2-C5-C6,114.1
C5-C6-O7,108.2
C6-O7-C8,113.0
O7-C8-O9,114.7
O7-C8-C10,118.4
O7-C8-N11,116.8
O9-C8-C10,119.9
O9-C8-N11,114.3
C10-C8-N11,62.5
C8-C10-N11,57.8

## OB(O)c1cccc(Br)c1

bond,length (Å)
O1-B2,1.360
B2-O3,1.365
B2-C4,1.567
C4:C5,1.400
C5:C6,1.389
C6:C7,1.391
C7:C8,1.388
C8-Br9,1.890
C8:C10,1.387
C10:C4,1.399

angle,value (degrees)
O1-B2-O3,117.8
O1-B2-C4,117.9
O3-B2-C4,124.3
B2-C4-C5,119.8
B2-C4-C10,121.9
C5-C4-C10,118.2
C4-C5-C6,121.0
C5-C6-C7,120.4
C6-C7-C8,118.8
C7-C8-Br9,119.4
C7-C8-C10,121.3
Br9-C8-C10,119.3
C8-C10-C4,120.3